Computed proton affinities (isolated molecules, 298.15 K, machine-learned potential, ±2 kJ/mol)

COc1ccc(CC(=O)C=CO)cc1

{"ion_formed": "COc1ccc(CC(=[OH+])C=CO)cc1", "atom": "O", "proton_affinity_kj_per_mol": 880.7}
{"ion_formed": "C[OH+]c1ccc(CC(=O)C=CO)cc1", "atom": "O", "proton_affinity_kj_per_mol": 791.6}

CP(C)C(O)=CC(=O)CCCO

{"ion_formed": "C[PH+](C)C(O)=CC(=O)CCCO", "atom": "P", "proton_affinity_kj_per_mol": 938.7}
{"ion_formed": "CP(C)C(O)=CC(=[OH+])CCCO", "atom": "O", "proton_affinity_kj_per_mol": 916.3}

CP(C)C(O)=CC(=O)Cc1ccc(Cl)cc1

{"ion_formed": "C[PH+](C)C(O)=CC(=O)Cc1ccc(Cl)cc1", "atom": "P", "proton_affinity_kj_per_mol": 926.6}
{"ion_formed": "CP(C)C(O)=CC(=[OH+])Cc1ccc(Cl)cc1", "atom": "O", "proton_affinity_kj_per_mol": 888.7}

CP(C)CC(=O)C=C(O)C1CCC1

{"ion_formed": "C[PH+](C)CC(=O)C=C(O)C1CCC1", "atom": "P", "proton_affinity_kj_per_mol": 972.8}
{"ion_formed": "CP(C)CC(=[OH+])C=C(O)C1CCC1", "atom": "O", "proton_affinity_kj_per_mol": 896.5}

CP(C)CC(=O)C=C(O)S(C)(=O)=O

{"ion_formed": "C[PH+](C)CC(=O)C=C(O)S(C)(=O)=O", "atom": "P", "proton_affinity_kj_per_mol": 933.8}
{"ion_formed": "CP(C)CC(=[OH+])C=C(O)S(C)(=O)=O", "atom": "O", "proton_affinity_kj_per_mol": 858.2}
{"ion_formed": "CP(C)CC(=O)C=C(O)S(C)(=O)=[OH+]", "atom": "O", "proton_affinity_kj_per_mol": 807.3}

CS(=O)(=O)C(O)=CC(=O)CC1CO1

{"ion_formed": "CS(=O)(=O)C(O)=CC(=[OH+])CC1CO1", "atom": "O", "proton_affinity_kj_per_mol": 854.6}
{"ion_formed": "CS(=O)(=[OH+])C(O)=CC(=O)CC1CO1", "atom": "O", "proton_affinity_kj_per_mol": 811.8}

CS(=O)(=O)C(O)=CC(=O)Cc1ccco1

{"ion_formed": "CS(=O)(=O)C(O)=CC(=[OH+])Cc1ccco1", "atom": "O", "proton_affinity_kj_per_mol": 846.5}

CS(=O)(=O)CC(=O)C=C(O)CO

{"ion_formed": "CS(=O)(=O)CC(=[OH+])C=C(O)CO", "atom": "O", "proton_affinity_kj_per_mol": 883.4}
{"ion_formed": "CS(=O)(=O)CC(=O)C=C(O)C[OH2+]", "atom": "O", "proton_affinity_kj_per_mol": 825.7}

CS(=O)C(O)=CC(=O)CCCl

{"ion_formed": "CS(=[OH+])C(O)=CC(=O)CCCl", "atom": "O", "proton_affinity_kj_per_mol": 876.1}
{"ion_formed": "CS(=O)C(O)=CC(=[OH+])CCCl", "atom": "O", "proton_affinity_kj_per_mol": 864.2}

CS(=O)C(O)=CC(=O)Cc1ccc(N)cc1

{"ion_formed": "CS(=O)C(O)=CC(=O)Cc1ccc([NH3+])cc1", "atom": "N", "proton_affinity_kj_per_mol": 907.7}
{"ion_formed": "CS(=O)C(O)=CC(=[OH+])Cc1ccc(N)cc1", "atom": "O", "proton_affinity_kj_per_mol": 904.6}
{"ion_formed": "CS(=[OH+])C(O)=CC(=O)Cc1ccc(N)cc1", "atom": "O", "proton_affinity_kj_per_mol": 899.5}

CS(=O)CC(=O)C=C(O)c1ccc(C#N)cc1

{"ion_formed": "CS(=[OH+])CC(=O)C=C(O)c1ccc(C#N)cc1", "atom": "O", "proton_affinity_kj_per_mol": 895.4}
{"ion_formed": "CS(=O)CC(=[OH+])C=C(O)c1ccc(C#N)cc1", "atom": "O", "proton_affinity_kj_per_mol": 866.2}
{"ion_formed": "CS(=O)CC(=O)C=C(O)c1ccc(C#[NH+])cc1", "atom": "N", "proton_affinity_kj_per_mol": 816.5}

CSC(O)=CC(=O)CC1CC1

{"ion_formed": "CSC(O)=CC(=[OH+])CC1CC1", "atom": "O", "proton_affinity_kj_per_mol": 916.0}
{"ion_formed": "C[SH+]C(O)=CC(=O)CC1CC1", "atom": "S", "proton_affinity_kj_per_mol": 800.9}